Conformers, computed (isolated molecules, atoms numbered as in the SMILES, hydrogens last, ±0.004 eV):

CP(C)C[C@H](C(=O)O)c1ccncc1:

conformer: shape | ΔE (eV)
1: C1-P2-C4-C5 168°; P2-C4-C5-C6 -176°; C4-C5-C6-O7 -28°; C5-C6-O8-H24 177°; C4-C5-C9-C10 70° | 0.000
2: C1-P2-C4-C5 -82°; P2-C4-C5-C6 -69°; C4-C5-C6-O7 -38°; C5-C6-O8-H24 178°; C4-C5-C9-C10 -115° | 0.022
3: C1-P2-C4-C5 177°; P2-C4-C5-C6 -80°; C4-C5-C6-O7 -38°; C5-C6-O8-H24 176°; C4-C5-C9-C10 -113° | 0.035
4: C1-P2-C4-C5 178°; P2-C4-C5-C6 -175°; C4-C5-C6-O7 -30°; C5-C6-O8-H24 177°; C4-C5-C9-C10 65° | 0.043
5: C1-P2-C4-C5 42°; P2-C4-C5-C6 -80°; C4-C5-C6-O7 -33°; C5-C6-O8-H24 176°; C4-C5-C9-C10 66° | 0.047

CCO[C@H](CN(C)[C@H]1CCCCCN1)Sc1ccsc1:

1: C1-C2-O3-C4 -180°; C2-O3-C4-C5 -164°; O3-C4-C5-N6 60°; C4-C5-N6-C7 60°; C5-N6-C8-C9 -165° | 0.000
2: C1-C2-O3-C4 -180°; C2-O3-C4-C5 -159°; O3-C4-C5-N6 76°; C4-C5-N6-C7 -104°; C5-N6-C8-C9 -67° | 0.038
3: C1-C2-O3-C4 -178°; C2-O3-C4-C5 -125°; O3-C4-C5-N6 73°; C4-C5-N6-C7 90°; C5-N6-C8-C9 51° | 0.149
4: C1-C2-O3-C4 81°; C2-O3-C4-C5 -156°; O3-C4-C5-N6 68°; C4-C5-N6-C7 93°; C5-N6-C8-C9 51° | 0.156

O=C(Oc1ccccc1)C(=O)[N+](=O)[O-]:

1: O1-C2-O3-C4 5°; C2-O3-C4-C5 66°; O1-C2-C10-O11 88°; C2-C10-N12-O13 174° | 0.000
2: O1-C2-O3-C4 -6°; C2-O3-C4-C5 -80°; O1-C2-C10-O11 -88°; C2-C10-N12-O13 7° | 0.002
3: O1-C2-O3-C4 180°; C2-O3-C4-C5 -81°; O1-C2-C10-O11 -79°; C2-C10-N12-O13 -176° | 0.089
4: O1-C2-O3-C4 179°; C2-O3-C4-C5 108°; O1-C2-C10-O11 -71°; C2-C10-N12-O13 177° | 0.090

CCOC(F)(F)c1ccncn1:

1: C1-C2-O3-C4 177°; C2-O3-C4-F5 -59°; O3-C4-C7-C8 -4° | 0.000
2: C1-C2-O3-C4 -175°; C2-O3-C4-F5 -53°; O3-C4-C7-C8 -111° | 0.013
3: C1-C2-O3-C4 108°; C2-O3-C4-F5 -52°; O3-C4-C7-C8 -101° | 0.045
4: C1-C2-O3-C4 -107°; C2-O3-C4-F5 -59°; O3-C4-C7-C8 -112° | 0.051
5: C1-C2-O3-C4 -77°; C2-O3-C4-F5 -44°; O3-C4-C7-C8 -114° | 0.077